Computed vibrations (gas phase, harmonic)

**O=[N+]([O-])[C@H]1C[C@H]2CC[C@H]2[C@H]2CCCCOC[C@H]21, C13H21NO3**

Harmonic vibrations (cm^-1): 49, 69, 92, 106, 128, 176, 199, 224, 236, 260, 266, 300, 319, 346, 358, 392, 422, 448, 494, 513, 533, 569, 650, 675, 715, 734, 774, 804, 821, 851, 852, 879, 905, 922, 934, 944, 949, 965, 970, 982, 1020, 1053, 1055, 1066, 1076, 1103, 1127, 1140, 1156, 1166, 1174, 1186, 1207, 1221, 1232, 1244, 1261, 1265, 1273, 1280, 1293, 1303, 1306, 1313, 1327, 1338, 1342, 1365, 1375, 1379, 1389, 1395, 1398, 1406, 1408, 1414, 1426, 1448, 1480, 1486, 1495, 1501, 1503, 1507, 1519, 1521, 1602, 2962, 2994, 3017, 3018, 3027, 3029, 3039, 3060, 3060, 3066, 3068, 3070, 3071, 3078, 3080, 3081, 3095, 3113, 3119, 3126, 3141
Zero-point energy: 883 kJ/mol
Entropy at 298.15 K (vibrations below 60 cm^-1 counted as 60): 502.2 J/(mol K)
Rotational constants (GHz): 0.578, 0.454, 0.309

**O=[N+]([O-])[C@H]1C[C@H]2CC[C@H]2[C@H]2CCCCOC[C@@H]21, C13H21NO3**

Harmonic vibrations (cm^-1): 47, 59, 84, 96, 148, 175, 202, 210, 243, 259, 274, 289, 324, 337, 367, 395, 406, 436, 485, 514, 531, 620, 630, 682, 731, 744, 766, 795, 836, 843, 874, 879, 910, 927, 935, 941, 953, 967, 969, 992, 1018, 1045, 1060, 1075, 1094, 1106, 1127, 1135, 1150, 1163, 1172, 1174, 1188, 1213, 1240, 1248, 1256, 1263, 1271, 1274, 1289, 1295, 1309, 1316, 1327, 1340, 1355, 1362, 1368, 1378, 1383, 1388, 1397, 1402, 1411, 1415, 1419, 1440, 1480, 1486, 1498, 1500, 1501, 1503, 1514, 1522, 1606, 2983, 3002, 3019, 3026, 3029, 3040, 3044, 3048, 3058, 3062, 3066, 3068, 3073, 3074, 3076, 3086, 3091, 3103, 3106, 3117, 3132
Zero-point energy: 883 kJ/mol
Entropy at 298.15 K (vibrations below 60 cm^-1 counted as 60): 503.9 J/(mol K)
Rotational constants (GHz): 0.562, 0.476, 0.301